Computed isomers (isolated molecules, 298.15 K):

C15H16 (±0.03 eV):

isomer	ΔH relative to the lowest isomer listed (eV)
C=C[C@@H]1C=C[C@H](c2ccc(C)cc2)C=C1	0.000
C=C[C@@H]1C=C[C@H](Cc2ccccc2)C=C1	0.031
c1ccc([C@@H]2C=C[C@H](C3CC3)C=C2)cc1	0.334
CC#C[C@H]1C=CCC[C@@H]1c1ccccc1	0.507
C#C[C@H]1C=CCC[C@@H]1c1ccc(C)cc1	0.585

C10H13NOS (±0.01 eV):

isomer	ΔH relative to the lowest isomer listed (eV)
CN(C)/C=C/C(=O)Cc1cccs1	0.000
CN(C)/C=C\C(=O)Cc1cccs1	0.210

C9H11F3O2 (±0.01 eV):

isomer	ΔH relative to the lowest isomer listed (eV)
O=C1[C@H](OC(F)(F)F)CC[C@H]1C1CC1	0.000
O=C1[C@H](OC(F)(F)F)CC[C@@H]1C1CC1	0.020

C15H19N3O2S2 (±0.014 eV):

isomer	ΔH relative to the lowest isomer listed (eV)
OC[C@H]1CCC[C@H](N(O)CSc2cccs2)c2nnccc21	0.000
OC[C@H]1CCC[C@@H](N(O)CSc2cccs2)c2nnccc21	0.034

C10H16 (±0.009 eV):

isomer	ΔH relative to the lowest isomer listed (eV)
CC#CC/C=C/C(C)(C)C	0.000
CC#CC/C=C\C(C)(C)C	0.206

C9H12FNOSi (±0.02 eV):

isomer	ΔH relative to the lowest isomer listed (eV)
C[Si](C)(C)c1cncc(F)c1C=O	0.000
O=C(C[SiH3])NCc1ccc(F)cc1	0.279
O=CN(C[SiH3])Cc1ccc(F)cc1	0.841